# Reaction thermochemistry, computed (gas phase, 298.15 K, ±0.02 eV)

reaction	ΔH (eV)	Gibbs energy of reaction (eV)	log10 K
CC(=O)OC(Cl)N=CCF + hydrogen chloride, Cl → CC(=O)OCN=CCF + chlorine, ClCl	1.225	1.194	-20.2
CC(=O)OCNCCF → CC(=O)OCN=CCF + hydrogen, [H][H]	1.074	0.676	-11.4
ethane, CC + O=COCN=CCF → CC(=O)OCN=CCF + methane, C	-0.469	-0.470	7.9
CC(=O)OCN=CC(F)Cl + hydrogen chloride, Cl → CC(=O)OCN=CCF + chlorine, ClCl	1.268	1.221	-20.6
C=NC(=O)C(Cl)C#N + hydrogen chloride, Cl → C=NC(=O)CC#N + chlorine, ClCl	0.853	0.822	-13.9
C=NC=O + CCC#N → C=NC(=O)CC#N + methane, C	-0.334	-0.262	4.4
CNC(=O)CC#N → C=NC(=O)CC#N + hydrogen, [H][H]	1.725	1.360	-23.0
hydrogen cyanide, C#N + C=NC(=O)CC → C=NC(=O)CC#N + methane, C	-0.283	-0.273	4.6
NC1SCCC1Cl + hydrogen chloride, Cl → NC1CCCS1 + chlorine, ClCl	1.318	1.278	-21.6
NC1(Cl)CCCS1 + hydrogen chloride, Cl → NC1CCCS1 + chlorine, ClCl	1.371	1.340	-22.7
NC1CCCS1=O + water, O → NC1CCCS1 + hydrogen peroxide, OO	2.275	2.220	-37.5
CSC(C)C(Cl)[N+](=O)[O-] + hydrogen chloride, Cl → CSC(C)C[N+](=O)[O-] + chlorine, ClCl	1.045	0.994	-16.8
CC(C[N+](=O)[O-])SCCl + hydrogen chloride, Cl → CSC(C)C[N+](=O)[O-] + chlorine, ClCl	1.156	1.116	-18.9
CSC(C)C + nitromethane, C[N+](=O)[O-] → CSC(C)C[N+](=O)[O-] + methane, C	-0.185	-0.073	1.2
CC(C[N+](=O)[O-])S(C)=O + water, O → CSC(C)C[N+](=O)[O-] + hydrogen peroxide, OO	2.211	2.147	-36.3